## Conformers of c1cc(S[C@@H]2OCS[C@H]3NCCC[C@H]32)c2n[nH]nc2c1 (calculated, isolated molecules, atoms numbered as in the SMILES, hydrogens last, ±0.4 kJ/mol)

conformer: shape | relative energy (kJ/mol)
- 1: C2-C3-S4-C5 124°; C3-S4-C5-O6 -68°; S4 on C5 equatorial; N10 on C9 axial; C13 on C14 equatorial; S8 on C9 equatorial; C5 on C14 axial | 0.0
- 2: C2-C3-S4-C5 -63°; C3-S4-C5-O6 75°; S4 on C5 equatorial; N10 on C9 axial; C13 on C14 equatorial; S8 on C9 equatorial; C5 on C14 axial | 2.9
- 3: C2-C3-S4-C5 13°; C3-S4-C5-O6 -77°; S4 on C5 equatorial; N10 on C9 axial; C13 on C14 equatorial; S8 on C9 equatorial; C5 on C14 axial | 4.6
- 4: C2-C3-S4-C5 132°; C3-S4-C5-O6 -53°; S4 on C5 axial; N10 on C9 equatorial; C13 on C14 axial; S8 on C9 axial; C5 on C14 equatorial | 6.3
- 5: C2-C3-S4-C5 -134°; C3-S4-C5-O6 -141°; S4 on C5 equatorial; N10 on C9 axial; C13 on C14 equatorial; S8 on C9 equatorial; C5 on C14 axial | 7.3